Bond lengths and angles, computed (isolated molecules, atoms numbered as in the SMILES, hydrogens last)

CC(C)[C@](C(N)=O)(N(C)[C@@]12CC[C@H]1CSC2)S(N)(=O)=O

| bond | length (Å) |
| --- | --- |
| C1-C2 | 1.531 |
| C2-C3 | 1.526 |
| C2-C4 | 1.575 |
| C4-C5 | 1.551 |
| C5-N6 | 1.350 |
| C5=O7 | 1.217 |
| C4-N8 | 1.452 |
| N8-C9 | 1.463 |
| N8-C10 | 1.477 |
| C10-C11 | 1.571 |
| C11-C12 | 1.561 |
| C12-C13 | 1.535 |
| C13-C14 | 1.510 |
| C14-S15 | 1.851 |
| S15-C16 | 1.866 |
| C4-S17 | 1.883 |
| S17-N18 | 1.641 |
| S17=O19 | 1.430 |
| S17=O20 | 1.442 |
| C13-C10 | 1.538 |
| C16-C10 | 1.529 |
| C1-H21 | 1.091 |
| C1-H22 | 1.089 |
| C1-H23 | 1.086 |
| C2-H24 | 1.090 |
| C3-H25 | 1.090 |
| C3-H26 | 1.086 |
| C3-H27 | 1.089 |
| N6-H28 | 1.008 |
| N6-H29 | 1.005 |
| C9-H30 | 1.081 |
| C9-H31 | 1.089 |
| C9-H32 | 1.091 |
| C11-H33 | 1.089 |
| C11-H34 | 1.083 |
| C12-H35 | 1.087 |
| C12-H36 | 1.087 |
| C13-H37 | 1.095 |
| C14-H38 | 1.084 |
| C14-H39 | 1.087 |
| C16-H40 | 1.088 |
| C16-H41 | 1.080 |
| N18-H42 | 1.009 |
| N18-H43 | 1.011 |

| angle | value (degrees) |
| --- | --- |
| C1-C2-C3 | 108.5 |
| C1-C2-C4 | 113.8 |
| C3-C2-C4 | 112.2 |
| C2-C4-C5 | 105.8 |
| C2-C4-N8 | 115.6 |
| C2-C4-S17 | 104.3 |
| C5-C4-N8 | 113.5 |
| C5-C4-S17 | 112.8 |
| N8-C4-S17 | 104.7 |
| C4-C5-N6 | 118.7 |
| C4-C5-O7 | 119.3 |
| N6-C5-O7 | 121.9 |
| C4-N8-C9 | 116.9 |
| C4-N8-C10 | 121.0 |

CC(C)[C@H](C(N)=O)[P@](C)n1cnnn1

| bond | length (Å) |
| --- | --- |
| C1-C2 | 1.525 |
| C2-C3 | 1.526 |
| C2-C4 | 1.541 |
| C4-C5 | 1.524 |
| C5-N6 | 1.355 |
| C5=O7 | 1.219 |
| C4-P8 | 1.858 |
| P8-C9 | 1.823 |
| P8-N10 | 1.766 |
| N10:C11 | 1.346 |
| C11:N12 | 1.311 |
| N12:N13 | 1.359 |
| N13:N14 | 1.287 |
| N14:N10 | 1.358 |
| C1-H15 | 1.089 |
| C1-H16 | 1.090 |
| C1-H17 | 1.091 |
| C2-H18 | 1.093 |
| C3-H19 | 1.091 |
| C3-H20 | 1.088 |
| C3-H21 | 1.089 |
| C4-H22 | 1.095 |
| N6-H23 | 1.005 |
| N6-H24 | 1.009 |
| C9-H25 | 1.090 |
| C9-H26 | 1.088 |
| C9-H27 | 1.088 |
| C11-H28 | 1.075 |

| angle | value (degrees) |
| --- | --- |
| C1-C2-C3 | 109.8 |
| C1-C2-C4 | 111.5 |
| C3-C2-C4 | 109.8 |
| C2-C4-C5 | 114.0 |
| C2-C4-P8 | 113.7 |
| C5-C4-P8 | 114.6 |
| C4-C5-N6 | 116.8 |
| C4-C5-O7 | 120.4 |
| N6-C5-O7 | 122.8 |
| C4-P8-C9 | 102.3 |
| C4-P8-N10 | 101.7 |
| C9-P8-N10 | 99.5 |
| P8-N10-C11 | 126.7 |
| P8-N10-N14 | 127.0 |

CC(C)[C@H](C(N)=O)[P@@](C)n1cnnn1

| bond | length (Å) |
| --- | --- |
| C1-C2 | 1.525 |
| C2-C3 | 1.525 |
| C2-C4 | 1.537 |
| C4-C5 | 1.515 |
| C5-N6 | 1.356 |
| C5=O7 | 1.221 |
| C4-P8 | 1.869 |
| P8-C9 | 1.825 |
| P8-N10 | 1.764 |
| N10:C11 | 1.346 |
| C11:N12 | 1.312 |
| N12:N13 | 1.359 |
| N13:N14 | 1.288 |
| N14:N10 | 1.356 |
| C1-H15 | 1.091 |
| C1-H16 | 1.089 |
| C1-H17 | 1.091 |
| C2-H18 | 1.092 |
| C3-H19 | 1.089 |
| C3-H20 | 1.092 |
| C3-H21 | 1.090 |
| C4-H22 | 1.095 |
| N6-H23 | 1.004 |
| N6-H24 | 1.006 |
| C9-H25 | 1.090 |
| C9-H26 | 1.090 |
| C9-H27 | 1.089 |
| C11-H28 | 1.074 |

| angle | value (degrees) |
| --- | --- |
| C1-C2-C3 | 110.2 |
| C1-C2-C4 | 112.1 |
| C3-C2-C4 | 109.7 |
| C2-C4-C5 | 111.1 |
| C2-C4-P8 | 111.5 |
| C5-C4-P8 | 110.6 |
| C4-C5-N6 | 115.7 |
| C4-C5-O7 | 121.9 |
| N6-C5-O7 | 122.4 |
| C4-P8-C9 | 101.6 |
| C4-P8-N10 | 97.6 |
| C9-P8-N10 | 97.7 |
| P8-N10-C11 | 135.0 |
| P8-N10-N14 | 117.7 |

CC(C)C(C)(C)n1cnnc1/N=N\[C@H]1CNCc2ccncc21

| bond | length (Å) |
| --- | --- |
| C1-C2 | 1.526 |
| C2-C3 | 1.526 |
| C2-C4 | 1.549 |
| C4-C5 | 1.529 |
| C4-C6 | 1.524 |
| C4-N7 | 1.486 |
| N7:C8 | 1.360 |
| C8:N9 | 1.310 |
| N9:N10 | 1.371 |
| N10:C11 | 1.315 |
| C11-N12 | 1.415 |
| N12=N13 | 1.247 |
| N13-C14 | 1.481 |
| C14-C15 | 1.534 |
| C15-N16 | 1.454 |
| N16-C17 | 1.453 |
| C17-C18 | 1.510 |
| C18:C19 | 1.393 |
| C19:C20 | 1.386 |
| C20:N21 | 1.338 |
| N21:C22 | 1.331 |
| C22:C23 | 1.395 |
| C11:N7 | 1.367 |
| C23-C14 | 1.506 |
| C23:C18 | 1.392 |
| C1-H24 | 1.088 |
| C1-H25 | 1.090 |
| C1-H26 | 1.089 |
| C2-H27 | 1.091 |
| C3-H28 | 1.091 |
| C3-H29 | 1.089 |
| C3-H30 | 1.089 |
| C5-H31 | 1.088 |
| C5-H32 | 1.087 |
| C5-H33 | 1.090 |
| C6-H34 | 1.090 |
| C6-H35 | 1.087 |
| C6-H36 | 1.088 |
| C8-H37 | 1.073 |
| C14-H38 | 1.089 |
| C15-H39 | 1.087 |
| C15-H40 | 1.092 |
| N16-H41 | 1.012 |
| C17-H42 | 1.090 |
| C17-H43 | 1.094 |
| C19-H44 | 1.082 |
| C20-H45 | 1.082 |
| C22-H46 | 1.086 |

| angle | value (degrees) |
| --- | --- |
| C1-C2-C3 | 109.8 |
| C1-C2-C4 | 112.3 |
| C3-C2-C4 | 112.8 |
| C2-C4-C5 | 111.6 |
| C2-C4-C6 | 112.5 |
| C2-C4-N7 | 108.1 |
| C5-C4-C6 | 108.7 |
| C5-C4-N7 | 107.8 |
| C6-C4-N7 | 108.1 |
| C4-N7-C8 | 128.2 |
| C4-N7-C11 | 128.7 |
| C8-N7-C11 | 103.1 |
| N7-C8-N9 | 111.8 |
| C8-N9-N10 | 106.9 |

CC(C)[C@](C)(CP(C)C)c1ncnc(N)n1

| bond | length (Å) |
| --- | --- |
| C1-C2 | 1.526 |
| C2-C3 | 1.528 |
| C2-C4 | 1.560 |
| C4-C5 | 1.526 |
| C4-C6 | 1.544 |
| C6-P7 | 1.855 |
| P7-C8 | 1.839 |
| P7-C9 | 1.841 |
| C4-C10 | 1.517 |
| C10:N11 | 1.336 |
| N11:C12 | 1.334 |
| C12:N13 | 1.323 |
| N13:C14 | 1.345 |
| C14-N15 | 1.348 |
| C14:N16 | 1.335 |
| N16:C10 | 1.334 |
| C1-H17 | 1.090 |
| C1-H18 | 1.090 |
| C1-H19 | 1.089 |
| C2-H20 | 1.093 |
| C3-H21 | 1.089 |
| C3-H22 | 1.090 |
| C3-H23 | 1.090 |
| C5-H24 | 1.090 |
| C5-H25 | 1.086 |
| C5-H26 | 1.088 |
| C6-H27 | 1.094 |
| C6-H28 | 1.092 |
| C8-H29 | 1.089 |
| C8-H30 | 1.090 |
| C8-H31 | 1.092 |
| C9-H32 | 1.091 |
| C9-H33 | 1.090 |
| C9-H34 | 1.089 |
| C12-H35 | 1.083 |
| N15-H36 | 1.001 |
| N15-H37 | 1.001 |

| angle | value (degrees) |
| --- | --- |
| C1-C2-C3 | 109.0 |
| C1-C2-C4 | 113.2 |
| C3-C2-C4 | 112.5 |
| C2-C4-C5 | 111.7 |
| C2-C4-C6 | 109.0 |
| C2-C4-C10 | 107.1 |
| C5-C4-C6 | 110.3 |
| C5-C4-C10 | 111.2 |
| C6-C4-C10 | 107.5 |
| C4-C6-P7 | 117.5 |
| C6-P7-C8 | 96.4 |
| C6-P7-C9 | 102.0 |
| C8-P7-C9 | 97.8 |
| C4-C10-N11 | 119.1 |

CC(C)[C@](C)(CS)n1ncnn1

| bond | length (Å) |
| --- | --- |
| C1-C2 | 1.525 |
| C2-C3 | 1.526 |
| C2-C4 | 1.550 |
| C4-C5 | 1.519 |
| C4-C6 | 1.536 |
| C6-S7 | 1.809 |
| C4-N8 | 1.473 |
| N8:N9 | 1.326 |
| N9:C10 | 1.327 |
| C10:N11 | 1.345 |
| N11:N12 | 1.315 |
| N12:N8 | 1.318 |
| C1-H13 | 1.090 |
| C1-H14 | 1.089 |
| C1-H15 | 1.089 |
| C2-H16 | 1.093 |
| C3-H17 | 1.089 |
| C3-H18 | 1.088 |
| C3-H19 | 1.090 |
| C5-H20 | 1.088 |
| C5-H21 | 1.086 |
| C5-H22 | 1.087 |
| C6-H23 | 1.088 |
| C6-H24 | 1.087 |
| S7-H25 | 1.338 |
| C10-H26 | 1.074 |

| angle | value (degrees) |
| --- | --- |
| C1-C2-C3 | 109.8 |
| C1-C2-C4 | 112.4 |
| C3-C2-C4 | 112.6 |
| C2-C4-C5 | 113.6 |
| C2-C4-C6 | 109.5 |
| C2-C4-N8 | 106.7 |
| C5-C4-C6 | 111.2 |
| C5-C4-N8 | 108.6 |
| C6-C4-N8 | 107.1 |
| C4-C6-S7 | 115.7 |
| C4-N8-N9 | 121.8 |
| C4-N8-N12 | 124.3 |
| N9-N8-N12 | 113.8 |
| N8-N9-C10 | 101.3 |